## Computed reaction energies (isolated molecules, 298.15 K, machine-learned potential, ±0.03 eV)

{"reaction": "CC(CCO)C(=O)OO + C → CC + O=C(CCCO)OO", "delta_h_ev": 0.167, "gibbs_energy_of_reaction_ev": 0.148}
{"reaction": "CC(CCO)C(=O)OO + C → CCC(C)C(=O)OO + CO", "delta_h_ev": 0.249, "gibbs_energy_of_reaction_ev": 0.166}
{"reaction": "CC(CCO)C(C)(C)C + ClCl → CC(CCO)C(C)(C)CCl + Cl", "delta_h_ev": -1.246, "gibbs_energy_of_reaction_ev": -1.236}
{"reaction": "CC(CCO)C(C)(C)C + ClCl → CC(CC(O)Cl)C(C)(C)C + Cl", "delta_h_ev": -1.534, "gibbs_energy_of_reaction_ev": -1.498}
{"reaction": "CC(CCO)C(N)=O + ClCl → CC(CC(O)Cl)C(N)=O + Cl", "delta_h_ev": -1.547, "gibbs_energy_of_reaction_ev": -1.517}
{"reaction": "CC(CCO)C(N)=O + O → CC(CCO)C(=O)O + N", "delta_h_ev": 0.077, "gibbs_energy_of_reaction_ev": 0.077}
{"reaction": "CC(CCO)C1CC1 + ClCl → CC(CCO)C1CC1Cl + Cl", "delta_h_ev": -1.291, "gibbs_energy_of_reaction_ev": -1.267}
{"reaction": "CC(CCO)C1CC1 + [H][H] → CC(C)C(C)CCO", "delta_h_ev": -1.521, "gibbs_energy_of_reaction_ev": -1.186}
{"reaction": "CC(CCO)N(C)C + ClCl → CC(C(Cl)CO)N(C)C + Cl", "delta_h_ev": -1.315, "gibbs_energy_of_reaction_ev": -1.286}
{"reaction": "CC(CCO)N(C)C + C → CCCO + CCN(C)C", "delta_h_ev": 0.306, "gibbs_energy_of_reaction_ev": 0.163}
{"reaction": "CC(CCO)[N+](=O)[O-] + C → CC(C)[N+](=O)[O-] + CCO", "delta_h_ev": 0.143, "gibbs_energy_of_reaction_ev": 0.052}
{"reaction": "CC(CCO)[N+](=O)[O-] → C=CC(C)[N+](=O)[O-] + O", "delta_h_ev": 0.465, "gibbs_energy_of_reaction_ev": -0.018}
{"reaction": "CC(CCc1ccccc1)C(=O)O + O[N+](=O)[O-] → CC(CCc1ccccc1[N+](=O)[O-])C(=O)O + O", "delta_h_ev": -1.254, "gibbs_energy_of_reaction_ev": -1.179}
{"reaction": "CC(CCc1ccccc1)C(=O)O + ClCl → CC(CC(Cl)c1ccccc1)C(=O)O + Cl", "delta_h_ev": -1.312, "gibbs_energy_of_reaction_ev": -1.284}
{"reaction": "CC(CCc1ccccc1)C(N)=O + O[N+](=O)[O-] → CC(CCc1ccccc1[N+](=O)[O-])C(N)=O + O", "delta_h_ev": -1.241, "gibbs_energy_of_reaction_ev": -1.177}
{"reaction": "CC(CCc1ccccc1)C(N)=O + ClCl → CC(CC(Cl)c1ccccc1)C(N)=O + Cl", "delta_h_ev": -1.322, "gibbs_energy_of_reaction_ev": -1.291}
{"reaction": "CC(CCc1ccccc1)C1CC1 + ClCl → CC(CCc1ccccc1)C1CC1Cl + Cl", "delta_h_ev": -1.225, "gibbs_energy_of_reaction_ev": -1.184}
{"reaction": "CC(CCc1ccccc1)C1CC1 + ClCl → CC(CCc1cccc(Cl)c1)C1CC1 + Cl", "delta_h_ev": -1.293, "gibbs_energy_of_reaction_ev": -1.259}
{"reaction": "CC(CCc1ccccc1)Cc1ccccc1 + ClCl → CC(CCc1ccccc1)Cc1ccc(Cl)cc1 + Cl", "delta_h_ev": -1.286, "gibbs_energy_of_reaction_ev": -1.255}
{"reaction": "CC(CCc1ccccc1)Cc1ccccc1 + C → CC(C)Cc1ccccc1 + CCc1ccccc1", "delta_h_ev": 0.143, "gibbs_energy_of_reaction_ev": -0.013}
{"reaction": "CC(CCc1ccccc1)O[N+](=O)[O-] + O[N+](=O)[O-] → CC(CCc1ccc([N+](=O)[O-])cc1)O[N+](=O)[O-] + O", "delta_h_ev": -1.319, "gibbs_energy_of_reaction_ev": -1.248}
{"reaction": "CC(CCc1ccccc1)O[N+](=O)[O-] + C → CC + O=[N+]([O-])OCCCc1ccccc1", "delta_h_ev": 0.292, "gibbs_energy_of_reaction_ev": 0.243}
{"reaction": "CC(CCc1ccccc1)S(C)(=O)=O + ClCl → CC(CC(Cl)c1ccccc1)S(C)(=O)=O + Cl", "delta_h_ev": -1.287, "gibbs_energy_of_reaction_ev": -1.256}
{"reaction": "CC(CCc1ccccc1)S(C)(=O)=O + ClCl → CC(C(Cl)Cc1ccccc1)S(C)(=O)=O + Cl", "delta_h_ev": -1.250, "gibbs_energy_of_reaction_ev": -1.225}